Conformers of O=C(O)[C@@H]1C=C[C@H](B(O)O)C=C1 (computed, gas phase, atoms numbered as in the SMILES, hydrogens last, machine-learned potential, ±0.1 kcal/mol):

| conformer | shape | ΔE (kcal/mol) |
| --- | --- | --- |
| 1 | O1-C2-O3-H13 -1°; O1-C2-C4-C5 67°; C6-C7-B8-O9 -65°; C7-B8-O9-H18 1°; C7-B8-O10-H19 -180°; hydrogen bond O9-H···O1 1.84 Å | 0.00 |
| 2 | O1-C2-O3-H13 1°; O1-C2-C4-C5 -101°; C6-C7-B8-O9 109°; C7-B8-O9-H18 -178°; C7-B8-O10-H19 1° | 2.19 |
| 3 | O1-C2-O3-H13 1°; O1-C2-C4-C5 45°; C6-C7-B8-O9 128°; C7-B8-O9-H18 -1°; C7-B8-O10-H19 -2°; hydrogen bond O10-H···O1 1.88 Å | 3.28 |
| 4 | O1-C2-O3-H13 -175°; O1-C2-C4-C5 -86°; C6-C7-B8-O9 151°; C7-B8-O9-H18 -5°; C7-B8-O10-H19 7° | 9.43 |
| 5 | O1-C2-O3-H13 1°; O1-C2-C4-C5 -100°; C6-C7-B8-O9 20°; C7-B8-O9-H18 178°; C7-B8-O10-H19 -178° | 9.50 |